Calculated conformers (gas phase, atoms numbered as in the SMILES, hydrogens last, ±0.4 kJ/mol)

**C#CC/N=C/C=C\Cl**

conformer: shape | energy above the lowest (kJ/mol)
- 1: C2-C3-N4-C5 119°; N4-C5-C6-C7 -179° | 0.0
- 2: C2-C3-N4-C5 179°; N4-C5-C6-C7 -179° | 7.6
- 3: C2-C3-N4-C5 118°; N4-C5-C6-C7 -5° | 19.8

**C#CC/N=C\C=C/Cl**

- 1: C2-C3-N4-C5 73°; N4-C5-C6-C7 176° | 0.0
- 2: C2-C3-N4-C5 -180°; N4-C5-C6-C7 -180° | 5.0
- 3: C2-C3-N4-C5 -126°; N4-C5-C6-C7 64° | 15.8

**C#CC/N=C\C=C\Cl**

- 1: C2-C3-N4-C5 72°; N4-C5-C6-C7 178° | 0.0
- 2: C2-C3-N4-C5 -180°; N4-C5-C6-C7 -180° | 4.9
- 3: C2-C3-N4-C5 95°; N4-C5-C6-C7 -41° | 10.7

**C#CC/N=C\C=C/F**

- 1: C2-C3-N4-C5 74°; N4-C5-C6-C7 175° | 0.0
- 2: C2-C3-N4-C5 180°; N4-C5-C6-C7 180° | 4.9
- 3: C2-C3-N4-C5 -142°; N4-C5-C6-C7 -51° | 12.4
- 4: C2-C3-N4-C5 -61°; N4-C5-C6-C7 -59° | 16.2

**C#CC/N=C\C=C\F**

- 1: C2-C3-N4-C5 72°; N4-C5-C6-C7 178° | 0.0
- 2: C2-C3-N4-C5 179°; N4-C5-C6-C7 -180° | 4.8
- 3: C2-C3-N4-C5 94°; N4-C5-C6-C7 -39° | 10.6
- 4: C2-C3-N4-C5 147°; N4-C5-C6-C7 40° | 18.3
- 5: C2-C3-N4-C5 83°; N4-C5-C6-C7 72° | 24.0

**C#CC/N=C\C=C/OC(F)(F)F**

- 1: C2-C3-N4-C5 73°; N4-C5-C6-C7 176°; C6-C7-O8-C9 -178°; C7-O8-C9-F10 -60° | 0.0
- 2: C2-C3-N4-C5 -179°; N4-C5-C6-C7 180°; C6-C7-O8-C9 180°; C7-O8-C9-F10 60° | 5.1